# Conformers, computed (isolated molecules, atoms numbered as in the SMILES, hydrogens last, ±0.4 kJ/mol)

## COc1cncc(O)c1

| conformer | shape | energy above the lowest (kJ/mol) |
| --- | --- | --- |
| 1 | C1-O2-C3-C4 180°; C6-C7-O8-H15 0° | 0.00 |
| 2 | C1-O2-C3-C4 0°; C6-C7-O8-H15 0° | 0.75 |
| 3 | C1-O2-C3-C4 0°; C6-C7-O8-H15 179° | 2.29 |
| 4 | C1-O2-C3-C4 179°; C6-C7-O8-H15 -179° | 4.96 |

## CS(=O)(=O)c1cncc(-c2ccccc2)c1

| conformer | shape | energy above the lowest (kJ/mol) |
| --- | --- | --- |
| 1 | C1-S2-C5-C6 -85°; C8-C9-C10-C11 -142° | 0.00 |
| 2 | C1-S2-C5-C6 88°; C8-C9-C10-C11 -141° | 0.79 |
| 3 | C1-S2-C5-C6 -93°; C8-C9-C10-C11 141° | 0.95 |

## CS(=O)(=O)c1cncc(C(N)=O)c1

| conformer | shape | energy above the lowest (kJ/mol) |
| --- | --- | --- |
| 1 | C1-S2-C5-C6 -83°; C8-C9-C10-N11 -162°; C9-C10-N11-H19 20° | 0.00 |
| 2 | C1-S2-C5-C6 -95°; C8-C9-C10-N11 -23°; C9-C10-N11-H19 -173° | 0.52 |
| 3 | C1-S2-C5-C6 -95°; C8-C9-C10-N11 12°; C9-C10-N11-H19 174° | 2.55 |

## CS(=O)(=O)c1cncc(C=O)c1

| conformer | shape | energy above the lowest (kJ/mol) |
| --- | --- | --- |
| 1 | C1-S2-C5-C6 -92°; C8-C9-C10-O11 179° | 0.00 |
| 2 | C1-S2-C5-C6 84°; C8-C9-C10-O11 0° | 0.75 |

## CS(=O)(=O)c1cncc(CO)c1

| conformer | shape | energy above the lowest (kJ/mol) |
| --- | --- | --- |
| 1 | C1-S2-C5-C6 92°; C8-C9-C10-O11 -146°; C9-C10-O11-H20 -170° | 0.00 |
| 2 | C1-S2-C5-C6 88°; C8-C9-C10-O11 55°; C9-C10-O11-H20 61° | 0.07 |
| 3 | C1-S2-C5-C6 85°; C8-C9-C10-O11 -2°; C9-C10-O11-H20 179° | 1.61 |
| 4 | C1-S2-C5-C6 -85°; C8-C9-C10-O11 45°; C9-C10-O11-H20 -172° | 2.14 |

## CSc1cncc(C(C)=O)c1

| conformer | shape | energy above the lowest (kJ/mol) |
| --- | --- | --- |
| 1 | C1-S2-C3-C4 -179°; C6-C7-C8-C9 1° | 0.00 |
| 2 | C1-S2-C3-C4 3°; C6-C7-C8-C9 -179° | 5.59 |
| 3 | C1-S2-C3-C4 -52°; C6-C7-C8-C9 -1° | 7.04 |
| 4 | C1-S2-C3-C4 -87°; C6-C7-C8-C9 -179° | 9.18 |
| 5 | C1-S2-C3-C4 -100°; C6-C7-C8-C9 -177° | 9.28 |